Computed acidities (isolated molecules, 298.15 K, ±0.4 kcal/mol)

C=CCOCC(N)=O:

ion formed: atom | deprotonation enthalpy (kcal/mol)
C=CCOCC([NH-])=O: N | 358.1
C=CCO[CH-]C(N)=O: C | 375.4

C=CCOCCN:

C=CCOCC[NH-]: N | 395.3